Reaction energies (computed, isolated molecules, 298.15 K, machine-learned potential, ±0.6 kcal/mol)

reaction                                                                             reaction enthalpy (kcal/mol)  ΔG (kcal/mol)  log10 K
Cc1nccc(Br)n1 + nitric acid, O[N+](=O)[O-] = Cc1nc(Br)cc([N+](=O)[O-])n1 + water, O  -25.7                         -24.4          17.9
Cc1nccc(Br)n1 + chlorine, ClCl = ClCc1nccc(Br)n1 + hydrogen chloride, Cl             -24.6                         -23.6          17.3
Cc1nccc(Br)n1 + nitric acid, O[N+](=O)[O-] = Cc1ncc([N+](=O)[O-])c(Br)n1 + water, O  -20.5                         -19.2          14.1
Cc1nccc(Br)n1 + hydrogen chloride, Cl = Cc1nccc(Cl)n1 + hydrogen bromide, Br         0.4                           0.5            -0.3
Cc1nccc(Br)n1 + chlorine, ClCl = Cc1nc(Cl)cc(Br)n1 + hydrogen chloride, Cl           -30.3                         -29.8          21.8
Cc1nccc(Br)n1 + chlorine, ClCl = Cc1ncc(Cl)c(Br)n1 + hydrogen chloride, Cl           -25.9                         -25.4          18.6
Cc1nccc(S)n1 + nitric acid, O[N+](=O)[O-] = Cc1ncc([N+](=O)[O-])c(S)n1 + water, O    -25.8                         -24.0          17.6
Cc1nccc(S)n1 + chlorine, ClCl = Cc1ncc(Cl)c(S)n1 + hydrogen chloride, Cl             -27.6                         -27.0          19.8
Cc1nccc(S)n1 + chlorine, ClCl = Cc1nc(S)cc(Cl)n1 + hydrogen chloride, Cl             -30.7                         -30.3          22.2
Cc1nccc(S)n1 + chlorine, ClCl = Sc1ccnc(CCl)n1 + hydrogen chloride, Cl               -25.1                         -24.1          17.7
Cc1nccc(S)n1 + nitric acid, O[N+](=O)[O-] = Cc1nc(S)cc([N+](=O)[O-])n1 + water, O    -26.8                         -25.5          18.7
ClCc1ccncn1 + water, O = OCc1ccncn1 + hydrogen chloride, Cl                          2.7                           3.3            -2.4
ClCc1ccncn1 + chlorine, ClCl = ClC(Cl)c1ccncn1 + hydrogen chloride, Cl               -25.7                         -25.0          18.3
ClCc1ccncn1 + chlorine, ClCl = ClCc1cc(Cl)ncn1 + hydrogen chloride, Cl               -30.3                         -29.8          21.8
ClCc1ccncn1 + nitric acid, O[N+](=O)[O-] = O=[N+]([O-])c1nccc(CCl)n1 + water, O      -25.3                         -23.9          17.6
ClCc1ccncn1 + nitric acid, O[N+](=O)[O-] = O=[N+]([O-])c1cncnc1CCl + water, O        -23.5                         -21.8          16.0
ClCc1ccncn1 + chlorine, ClCl = ClCc1ncncc1Cl + hydrogen chloride, Cl                 -27.4                         -26.7          19.6
ClCc1ncccn1 + chlorine, ClCl = ClCc1nccc(Cl)n1 + hydrogen chloride, Cl               -30.4                         -29.8          21.9
ClCc1ncccn1 + methane, C = chloromethane, CCl + Cc1ncccn1                            1.1                           -0.6           0.4
ClCc1ncccn1 + water, O = OCc1ncccn1 + hydrogen chloride, Cl                          2.3                           3.0            -2.2
ClCc1ncccn1 + nitric acid, O[N+](=O)[O-] = O=[N+]([O-])c1cnc(CCl)nc1 + water, O      -25.5                         -24.3          17.8
ClCc1ncccn1 + nitric acid, O[N+](=O)[O-] = O=[N+]([O-])c1ccnc(CCl)n1 + water, O      -26.0                         -24.5          18.0
ClCc1ncccn1 + chlorine, ClCl = ClC(Cl)c1ncccn1 + hydrogen chloride, Cl               -24.7                         -23.9          17.5
ClCc1ncccn1 + chlorine, ClCl = ClCc1ncc(Cl)cn1 + hydrogen chloride, Cl               -27.3                         -26.8          19.6